Vibrations of Cc1nnncc1S(=O)(=O)N[C@@H]1C[C@@H]2CCCC[C@@H]21, C12H18N4O2S (computed, gas phase, harmonic)

Vibrational wavenumbers, cm⁻¹: 24, 31, 53, 76, 97, 119, 140, 153, 184, 204, 222, 281, 289, 297, 315, 330, 349, 392, 420, 437, 452, 459, 482, 506, 552, 570, 594, 614, 632, 654, 737, 775, 784, 795, 820, 872, 879, 901, 922, 945, 949, 953, 955, 980, 1014, 1018, 1026, 1060, 1064, 1074, 1082, 1113, 1120, 1144, 1155, 1160, 1188, 1210, 1215, 1232, 1261, 1262, 1266, 1277, 1290, 1309, 1321, 1328, 1348, 1367, 1376, 1388, 1392, 1400, 1402, 1414, 1419, 1466, 1482, 1486, 1488, 1490, 1496, 1502, 1511, 1561, 1583, 3001, 3018, 3023, 3028, 3048, 3054, 3062, 3065, 3068, 3080, 3084, 3085, 3109, 3126, 3133, 3170, 3212, 3588
Zero-point energy: 191.4 kcal/mol
Entropy at 298.15 K (vibrations below 60 cm^-1 counted as 60): 554.0 J/(mol K)
Rotational constants (GHz): 0.517, 0.279, 0.229